**Computed deprotonation enthalpies (isolated molecules, 298.15 K, ±2 kJ/mol)**

CCNC(=O)c1cccc(OC(C)=O)c1:

ion formed,atom,deprotonation enthalpy (kJ/mol)
CC[N-]C(=O)c1cccc(OC(C)=O)c1,N,1465.3
[CH2-]C(=O)Oc1cccc(C(=O)NCC)c1,C,1491.6

CCNC(=O)c1cccc([N+](=O)[O-])c1:

ion formed,atom,deprotonation enthalpy (kJ/mol)
CC[N-]C(=O)c1cccc([N+](=O)[O-])c1,N,1439.7